Conformers, calculated (gas phase, atoms numbered as in the SMILES, hydrogens last, ±0.4 kJ/mol):

**O=C(Cc1ccc(Cl)cc1)/N=C/C1CCC1**

conformer,shape,ΔE (kJ/mol)
1,O1-C2-C3-C4 130°; C2-C3-C4-C5 -79°; O1-C2-N11-C12 -62°; N11-C12-C13-C14 105°,0.0
2,O1-C2-C3-C4 125°; C2-C3-C4-C5 -75°; O1-C2-N11-C12 -65°; N11-C12-C13-C14 3°,0.1
3,O1-C2-C3-C4 124°; C2-C3-C4-C5 94°; O1-C2-N11-C12 -60°; N11-C12-C13-C14 105°,0.2
4,O1-C2-C3-C4 124°; C2-C3-C4-C5 -86°; O1-C2-N11-C12 -58°; N11-C12-C13-C14 -110°,2.1
5,O1-C2-C3-C4 126°; C2-C3-C4-C5 95°; O1-C2-N11-C12 -55°; N11-C12-C13-C14 -2°,2.3

**O=C(Cc1ccc(Cl)cc1)/N=C\C1CCC1**

conformer,shape,ΔE (kJ/mol)
1,O1-C2-C3-C4 -113°; C2-C3-C4-C5 82°; O1-C2-N11-C12 76°; N11-C12-C13-C14 -127°,0.0
2,O1-C2-C3-C4 -110°; C2-C3-C4-C5 79°; O1-C2-N11-C12 77°; N11-C12-C13-C14 -131°,4.3
3,O1-C2-C3-C4 -114°; C2-C3-C4-C5 95°; O1-C2-N11-C12 56°; N11-C12-C13-C14 43°,8.5